Conformers of CS[C@@H](N)C(=O)NC[N+](=O)[O-] (calculated, isolated molecules, atoms numbered as in the SMILES, hydrogens last, ±0.4 kJ/mol)

conformer: shape | relative energy (kJ/mol)
1: C1-S2-C3-N4 -59°; S2-C3-N4-H16 159°; S2-C3-C5-O6 -150°; C3-C5-N7-C8 165°; C5-N7-C8-N9 -80° | 0.0
2: C1-S2-C3-N4 165°; S2-C3-N4-H16 -53°; S2-C3-C5-O6 89°; C3-C5-N7-C8 -169°; C5-N7-C8-N9 81° | 1.0
3: C1-S2-C3-N4 -72°; S2-C3-N4-H16 -64°; S2-C3-C5-O6 27°; C3-C5-N7-C8 166°; C5-N7-C8-N9 -76°; hydrogen bond N7-H···N4 2.11 Å | 2.7
4: C1-S2-C3-N4 -62°; S2-C3-N4-H16 -47°; S2-C3-C5-O6 83°; C3-C5-N7-C8 -165°; C5-N7-C8-N9 78°; hydrogen bond N7-H···N4 2.16 Å | 2.8
5: C1-S2-C3-N4 167°; S2-C3-N4-H16 -76°; S2-C3-C5-O6 55°; C3-C5-N7-C8 -171°; C5-N7-C8-N9 79° | 4.2